## Calculated conformers (gas phase, atoms numbered as in the SMILES, hydrogens last, machine-learned potential, ±0.1 kcal/mol)

### C#C[C@@H](C(C)C)[P@](C)c1cc(O)n(C#C)c1

conformer: shape | ΔE (kcal/mol)
- 1: C2-C3-C4-C5 -178°; C2-C3-P7-C8 38°; C3-P7-C9-C10 60°; C10-C11-O12-H30 179° | 0.00
- 2: C2-C3-C4-C5 -66°; C2-C3-P7-C8 51°; C3-P7-C9-C10 56°; C10-C11-O12-H30 179° | 0.29
- 3: C2-C3-C4-C5 56°; C2-C3-P7-C8 50°; C3-P7-C9-C10 55°; C10-C11-O12-H30 -1° | 0.76
- 4: C2-C3-C4-C5 61°; C2-C3-P7-C8 168°; C3-P7-C9-C10 55°; C10-C11-O12-H30 -3° | 1.37

### C#C[C@@H]([C@@H](C)c1nnc(OC(F)(F)F)nc1Br)S(=O)(=O)CB(O)O

- 1: C2-C3-C4-C5 -179°; C3-C4-C6-N7 -40°; N8-C9-O10-C11 1°; C9-O10-C11-F12 179°; C2-C3-S18-O19 157°; hydrogen bond O23-H···O19 1.97 Å | 0.00
- 2: C2-C3-C4-C5 -153°; C3-C4-C6-N7 -76°; N8-C9-O10-C11 2°; C9-O10-C11-F12 61°; C2-C3-S18-O19 -167°; hydrogen bond O23-H···O20 1.95 Å | 0.72
- 3: C2-C3-C4-C5 -155°; C3-C4-C6-N7 -74°; N8-C9-O10-C11 179°; C9-O10-C11-F12 -180°; C2-C3-S18-O19 58°; hydrogen bond O24-H···O19 1.97 Å | 1.39
- 4: C2-C3-C4-C5 53°; C3-C4-C6-N7 -112°; N8-C9-O10-C11 1°; C9-O10-C11-F12 61°; C2-C3-S18-O19 -63°; hydrogen bond O24-H···O19 1.94 Å | 1.41
- 5: C2-C3-C4-C5 71°; C3-C4-C6-N7 -112°; N8-C9-O10-C11 0°; C9-O10-C11-F12 -62°; C2-C3-S18-O19 -64°; hydrogen bond O23-H···O20 1.95 Å | 2.02

### C#C[C@@H]([C@H](C)c1nnc(OC(F)(F)F)nc1Br)S(=O)(=O)CB(O)O

- 1: C2-C3-C4-C5 -49°; C3-C4-C6-N7 55°; N8-C9-O10-C11 -179°; C9-O10-C11-F12 179°; C2-C3-S18-O19 172°; hydrogen bond O24-H···O19 1.98 Å | 0.00
- 2: C2-C3-C4-C5 -51°; C3-C4-C6-N7 58°; N8-C9-O10-C11 -2°; C9-O10-C11-F12 63°; C2-C3-S18-O19 61°; hydrogen bond O23-H···O20 1.98 Å | 0.34
- 3: C2-C3-C4-C5 -62°; C3-C4-C6-N7 -118°; N8-C9-O10-C11 4°; C9-O10-C11-F12 -64°; C2-C3-S18-O19 177°; hydrogen bond O23-H···O20 1.98 Å | 1.58
- 4: C2-C3-C4-C5 -58°; C3-C4-C6-N7 43°; N8-C9-O10-C11 -178°; C9-O10-C11-F12 -63°; C2-C3-S18-O19 -93°; hydrogen bond O24-H···O20 2.09 Å | 3.96
- 5: C2-C3-C4-C5 -65°; C3-C4-C6-N7 -116°; N8-C9-O10-C11 1°; C9-O10-C11-F12 61°; C2-C3-S18-O19 178°; hydrogen bond O24-H···O20 1.99 Å | 4.45

### C#C[C@@](C(N)=O)(c1ccc(C(=O)O)cn1)[N+](=O)[O-]

- 1: C2-C3-C4-N5 23°; C3-C4-N5-H20 -179°; C2-C3-C7-C8 -178°; C9-C10-C11-O12 1°; C10-C11-O13-H24 180° | 0.00
- 2: C2-C3-C4-N5 24°; C3-C4-N5-H20 -179°; C2-C3-C7-C8 -178°; C9-C10-C11-O12 178°; C10-C11-O13-H24 -180° | 0.11
- 3: C2-C3-C4-N5 24°; C3-C4-N5-H20 -178°; C2-C3-C7-C8 -171°; C9-C10-C11-O12 -179°; C10-C11-O13-H24 -180° | 0.16
- 4: C2-C3-C4-N5 86°; C3-C4-N5-H20 13°; C2-C3-C7-C8 91°; C9-C10-C11-O12 180°; C10-C11-O13-H24 180°; hydrogen bond N5-H···N15 1.95 Å | 0.32
- 5: C2-C3-C4-N5 -78°; C3-C4-N5-H20 171°; C2-C3-C7-C8 -155°; C9-C10-C11-O12 0°; C10-C11-O13-H24 180°; hydrogen bond N5-H···O18 2.16 Å | 1.27